# Enthalpies of isomers, computed (gas phase, 298.15 K)

## C7H13NO (±0.4 kcal/mol)

isomer: ΔH relative to the lowest isomer listed (kcal/mol)
- NCC(=O)C1CCCC1: 0.0
- C=C[C@@H]1CCC[C@H](O)N1: 9.6
- CCO[C@@H]1[C@H]2CCN[C@H]21: 36.6

## C8H16S (±0.19 kcal/mol)

- CC(C)(C)[C@@H]1CC[C@H]1S: 0.0
- CC(C)(C)[C@@H]1CC[C@@H]1S: 3.7

## C14H20NOP (±0.3 kcal/mol)

- C=C[C@@H](OC/C=C/c1ccc(N)cc1)P(C)C: 0.0
- C=C[C@@H](OC/C=C\c1ccc(N)cc1)P(C)C: 1.5